Conformers (calculated, isolated molecules, atoms numbered as in the SMILES, hydrogens last, from a machine-learned potential, ±0.1 kcal/mol)

C[C@@]1(N)[C@@H](CO)[C@@H](O)[C@H](F)[C@@]1(S)Cl

| conformer | shape | relative energy (kcal/mol) |
| --- | --- | --- |
| 1 | C1-C2-N3-H17 -58°; C2-C4-C5-O6 178°; C4-C5-O6-H22 68°; C4-C7-O8-H24 -64°; C9-C11-S12-H26 48°; hydrogen bond O8-H···O6 2.17 Å | 0.00 |
| 2 | C1-C2-N3-H17 -58°; C2-C4-C5-O6 -63°; C4-C5-O6-H22 37°; C4-C7-O8-H24 -167°; C9-C11-S12-H26 51°; hydrogen bond O6-H···N3 2.08 Å | 0.34 |
| 3 | C1-C2-N3-H17 -178°; C2-C4-C5-O6 69°; C4-C5-O6-H22 64°; C4-C7-O8-H24 -169°; C9-C11-S12-H26 49°; hydrogen bond O6-H···O8 1.98 Å | 1.46 |
| 4 | C1-C2-N3-H17 -44°; C2-C4-C5-O6 -60°; C4-C5-O6-H22 -177°; C4-C7-O8-H24 -170°; C9-C11-S12-H26 -145°; hydrogen bond N3-H···O6 2.21 Å | 1.60 |
| 5 | C1-C2-N3-H17 67°; C2-C4-C5-O6 -59°; C4-C5-O6-H22 -176°; C4-C7-O8-H24 -171°; C9-C11-S12-H26 49°; hydrogen bond N3-H···O6 2.27 Å | 1.70 |

C[C@@]1(N)[C@@H](Cl)[C@](F)(Cl)[C@@]1(S)NS(=O)(=O)[C@H]1CCC[C@H]1C#N

| conformer | shape | relative energy (kcal/mol) |
| --- | --- | --- |
| 1 | C1-C2-N3-H25 -55°; C6-C9-S10-H28 -162°; C6-C9-N11-S12 161°; C9-N11-S12-O13 -120°; N11-S12-C15-C16 -50° | 0.00 |
| 2 | C1-C2-N3-H25 -55°; C6-C9-S10-H28 -159°; C6-C9-N11-S12 163°; C9-N11-S12-O13 -129°; N11-S12-C15-C16 174° | 0.34 |
| 3 | C1-C2-N3-H25 -176°; C6-C9-S10-H28 -157°; C6-C9-N11-S12 170°; C9-N11-S12-O13 -8°; N11-S12-C15-C16 70° | 1.04 |
| 4 | C1-C2-N3-H25 157°; C6-C9-S10-H28 -151°; C6-C9-N11-S12 -72°; C9-N11-S12-O13 25°; N11-S12-C15-C16 176° | 1.38 |
| 5 | C1-C2-N3-H25 -52°; C6-C9-S10-H28 66°; C6-C9-N11-S12 -85°; C9-N11-S12-O13 -108°; N11-S12-C15-C16 -73° | 2.78 |

C[C@]1(N)C[C@@H](C(=O)O[C@@H]2CNC[C@@H]3CCCCN[C@@H]32)C1

| conformer | shape | relative energy (kcal/mol) |
| --- | --- | --- |
| 1 | C1-C2-N3-H24 54°; C4-C5-C6-O7 71°; C5-C6-O8-C9 177°; C6-O8-C9-C10 -153°; O8 on C9 equatorial; C14 on C13 equatorial; N18 on C19 axial | 0.00 |
| 2 | C1-C2-N3-H24 55°; C4-C5-C6-O7 45°; C5-C6-O8-C9 180°; C6-O8-C9-C10 -85°; O8 on C9 equatorial; C14 on C13 equatorial; N18 on C19 axial | 0.01 |
| 3 | C1-C2-N3-H24 -174°; C4-C5-C6-O7 40°; C5-C6-O8-C9 -178°; C6-O8-C9-C10 -157°; O8 on C9 equatorial; C14 on C13 equatorial; N18 on C19 axial | 1.35 |
| 4 | C1-C2-N3-H24 63°; C4-C5-C6-O7 137°; C5-C6-O8-C9 179°; C6-O8-C9-C10 -83°; O8 on C9 equatorial; C14 on C13 equatorial; N18 on C19 axial | 1.36 |
| 5 | C1-C2-N3-H24 -175°; C4-C5-C6-O7 62°; C5-C6-O8-C9 177°; C6-O8-C9-C10 -82°; O8 on C9 equatorial; C14 on C13 equatorial; N18 on C19 axial | 1.59 |